Calculated electron affinities of radicals (gas phase, 298.15 K, from a machine-learned potential, ±0.03 eV):

radical: anion | electron affinity (eV)
[NH]C(=O)c1cccc(NC(=O)CC(=O)O)c1: [NH-]C(=O)c1cccc(NC(=O)CC(=O)O)c1 | 3.224
NC(=O)c1cccc([N]C(=O)CC(=O)O)c1: NC(=O)c1cccc([N-]C(=O)CC(=O)O)c1 | 3.602
NC(=O)c1cccc(NC(=O)[CH]C(=O)O)c1: NC(=O)c1cccc(NC(=O)[CH-]C(=O)O)c1 | 3.346
NC(=O)c1cccc(NC(=O)CC([O])=O)c1: NC(=O)c1cccc(NC(=O)CC(=O)[O-])c1 | 4.548
[CH2]C(=O)c1ccc(Cc2ccccc2)s1: [CH2-]C(=O)c1ccc(Cc2ccccc2)s1 | 2.133